## Calculated effects of one substituent (gas phase, 298.15 K, ±0.5 kcal/mol)

### Bond dissociation enthalpy

{"substituent": "H", "molecule": "CN(C)CNS(=O)(=O)c1ccccc1", "product": "CN(C)CNS(=O)(=O)c1[c]cccc1 + [H]", "bond_dissociation_enthalpy_kcal_per_mol": 114.1}
{"substituent": "formyl", "molecule": "CN(C)CNS(=O)(=O)c1cccc(C=O)c1", "product": "CN(C)CNS(=O)(=O)c1[c]ccc(C=O)c1 + [H]", "bond_dissociation_enthalpy_kcal_per_mol": 114.3}
{"substituent": "carboxy", "molecule": "CN(C)CNS(=O)(=O)c1cccc(C(=O)O)c1", "product": "CN(C)CNS(=O)(=O)c1[c]ccc(C(=O)O)c1 + [H]", "bond_dissociation_enthalpy_kcal_per_mol": 114.3}
{"substituent": "isopropyl", "molecule": "CC(C)c1cccc(S(=O)(=O)NCN(C)C)c1", "product": "CC(C)c1cc[c]c(S(=O)(=O)NCN(C)C)c1 + [H]", "bond_dissociation_enthalpy_kcal_per_mol": 114.4}
{"substituent": "tert-butyl", "molecule": "CN(C)CNS(=O)(=O)c1cccc(C(C)(C)C)c1", "product": "CN(C)CNS(=O)(=O)c1[c]ccc(C(C)(C)C)c1 + [H]", "bond_dissociation_enthalpy_kcal_per_mol": 114.5}
{"substituent": "hydroxymethyl", "molecule": "CN(C)CNS(=O)(=O)c1cccc(CO)c1", "product": "CN(C)CNS(=O)(=O)c1[c]ccc(CO)c1 + [H]", "bond_dissociation_enthalpy_kcal_per_mol": 114.6}
{"substituent": "trifluoromethyl", "molecule": "CN(C)CNS(=O)(=O)c1cccc(C(F)(F)F)c1", "product": "CN(C)CNS(=O)(=O)c1[c]ccc(C(F)(F)F)c1 + [H]", "bond_dissociation_enthalpy_kcal_per_mol": 114.8}
{"substituent": "nitro", "molecule": "CN(C)CNS(=O)(=O)c1cccc([N+](=O)[O-])c1", "product": "CN(C)CNS(=O)(=O)c1[c]ccc([N+](=O)[O-])c1 + [H]", "bond_dissociation_enthalpy_kcal_per_mol": 115.0}
{"substituent": "mercapto", "molecule": "CN(C)CNS(=O)(=O)c1cccc(S)c1", "product": "CN(C)CNS(=O)(=O)c1[c]ccc(S)c1 + [H]", "bond_dissociation_enthalpy_kcal_per_mol": 115.0}
{"substituent": "hydroxy", "molecule": "CN(C)CNS(=O)(=O)c1cccc(O)c1", "product": "CN(C)CNS(=O)(=O)c1[c]ccc(O)c1 + [H]", "bond_dissociation_enthalpy_kcal_per_mol": 115.1}
{"substituent": "methoxy", "molecule": "COc1cccc(S(=O)(=O)NCN(C)C)c1", "product": "COc1cc[c]c(S(=O)(=O)NCN(C)C)c1 + [H]", "bond_dissociation_enthalpy_kcal_per_mol": 115.1}
{"substituent": "dimethylamino", "molecule": "CN(C)CNS(=O)(=O)c1cccc(N(C)C)c1", "product": "CN(C)CNS(=O)(=O)c1[c]ccc(N(C)C)c1 + [H]", "bond_dissociation_enthalpy_kcal_per_mol": 115.2}

{"substituent": "ethyl", "molecule": "CCc1cccc(Cl)n1", "product": "CCc1[c]ccc(Cl)n1 + [H]", "bond_dissociation_enthalpy_kcal_per_mol": 113.8}
{"substituent": "isopropyl", "molecule": "CC(C)c1cccc(Cl)n1", "product": "CC(C)c1[c]ccc(Cl)n1 + [H]", "bond_dissociation_enthalpy_kcal_per_mol": 113.9}
{"substituent": "amino", "molecule": "Nc1cccc(Cl)n1", "product": "Nc1[c]ccc(Cl)n1 + [H]", "bond_dissociation_enthalpy_kcal_per_mol": 114.1}
{"substituent": "aminomethyl", "molecule": "NCc1cccc(Cl)n1", "product": "NCc1[c]ccc(Cl)n1 + [H]", "bond_dissociation_enthalpy_kcal_per_mol": 114.1}
{"substituent": "methylthio", "molecule": "CSc1cccc(Cl)n1", "product": "CSc1[c]ccc(Cl)n1 + [H]", "bond_dissociation_enthalpy_kcal_per_mol": 114.6}
{"substituent": "acetamido", "molecule": "CC(=O)Nc1cccc(Cl)n1", "product": "CC(=O)Nc1[c]ccc(Cl)n1 + [H]", "bond_dissociation_enthalpy_kcal_per_mol": 115.0}
{"substituent": "bromo", "molecule": "Clc1cccc(Br)n1", "product": "Clc1cc[c]c(Br)n1 + [H]", "bond_dissociation_enthalpy_kcal_per_mol": 115.3}
{"substituent": "trifluoromethyl", "molecule": "FC(F)(F)c1cccc(Cl)n1", "product": "FC(F)(F)c1[c]ccc(Cl)n1 + [H]", "bond_dissociation_enthalpy_kcal_per_mol": 115.5}
{"substituent": "chloro", "molecule": "Clc1cccc(Cl)n1", "product": "Clc1[c]ccc(Cl)n1 + [H]", "bond_dissociation_enthalpy_kcal_per_mol": 115.5}
{"substituent": "acetyl", "molecule": "CC(=O)c1cccc(Cl)n1", "product": "CC(=O)c1[c]ccc(Cl)n1 + [H]", "bond_dissociation_enthalpy_kcal_per_mol": 116.0}
{"substituent": "nitro", "molecule": "O=[N+]([O-])c1cccc(Cl)n1", "product": "O=[N+]([O-])c1[c]ccc(Cl)n1 + [H]", "bond_dissociation_enthalpy_kcal_per_mol": 116.3}
{"substituent": "carboxy", "molecule": "O=C(O)c1cccc(Cl)n1", "product": "O=C(O)c1[c]ccc(Cl)n1 + [H]", "bond_dissociation_enthalpy_kcal_per_mol": 116.8}

### Deprotonation enthalpy

{"substituent": "dimethoxyphosphoryl", "molecule": "COC(=O)CP(=O)(OC)OC", "product": "COC(=O)[CH-]P(=O)(OC)OC", "deprotonation_enthalpy_kcal_per_mol": 345.2}
{"substituent": "methoxycarbonyl", "molecule": "COC(=O)CC(=O)OC", "product": "COC(=O)[CH-]C(=O)OC", "deprotonation_enthalpy_kcal_per_mol": 347.6}
{"substituent": "nitroamino", "molecule": "COC(=O)CN[N+](=O)[O-]", "product": "COC(=O)[CH-]N[N+](=O)[O-]", "deprotonation_enthalpy_kcal_per_mol": 349.5}
{"substituent": "dihydroxyboryl", "molecule": "COC(=O)CB(O)O", "product": "COC(=O)[CH-]B(O)O", "deprotonation_enthalpy_kcal_per_mol": 350.7}
{"substituent": "difluoromethyl", "molecule": "COC(=O)CC(F)F", "product": "COC(=O)[CH-]C(F)F", "deprotonation_enthalpy_kcal_per_mol": 353.9}
{"substituent": "cyanomethyl", "molecule": "COC(=O)CCC#N", "product": "COC(=O)[CH-]CC#N", "deprotonation_enthalpy_kcal_per_mol": 358.9}
{"substituent": "methylthio", "molecule": "COC(=O)CSC", "product": "COC(=O)[CH-]SC", "deprotonation_enthalpy_kcal_per_mol": 359.9}
{"substituent": "fluoromethyl", "molecule": "COC(=O)CCF", "product": "COC(=O)[CH-]CF", "deprotonation_enthalpy_kcal_per_mol": 360.2}
{"substituent": "nitrosooxy", "molecule": "COC(=O)CON=O", "product": "COC(=O)[CH-]ON=O", "deprotonation_enthalpy_kcal_per_mol": 360.5}
{"substituent": "2-oxopropyl", "molecule": "COC(=O)CCC(C)=O", "product": "COC(=O)[CH-]CC(C)=O", "deprotonation_enthalpy_kcal_per_mol": 362.6}
{"substituent": "phenoxy", "molecule": "COC(=O)COc1ccccc1", "product": "COC(=O)[CH-]Oc1ccccc1", "deprotonation_enthalpy_kcal_per_mol": 363.4}
{"substituent": "ethyl", "molecule": "CCCC(=O)OC", "product": "CC[CH-]C(=O)OC", "deprotonation_enthalpy_kcal_per_mol": 372.5}